Deprotonation enthalpies of NC1CCCC(O)C1 (calculated, gas phase, 298.15 K, ±0.02 eV)

ion formed: atom | deprotonation enthalpy (eV)
NC1CCCC([O-])C1: O | 16.076
[NH-]C1CCCC(O)C1: N | 16.416